Computed reaction thermochemistry (isolated molecules, 298.15 K, ±1.8 to 5 kJ/mol)

reaction                                                                                                         type                                              heat of reaction (kJ/mol)  Gibbs energy of reaction (kJ/mol)  log10 K
OC(CC(F)F)C(O)C(F)F + methane, C = CC(O)CC(F)F + OCC(F)F                                                         exchange of groups with methane                   24                         11                                 -2.0
OC(CC(F)F)C(O)C(F)F = OC(=CC(F)F)CC(F)F + water, O                                                               loss of water                                     29                         -20                                3.5
OC(CC(F)F)C(O)C(F)F + methane, C = CCC(O)C(O)C(F)F + FCF                                                         exchange of groups with methane                   37                         29                                 -5.0
OC(CC(F)F)C(O)C(F)F + chlorine, ClCl = OC(C(F)F)C(O)(Cl)CC(F)F + hydrogen chloride, Cl                           chlorination of a saturated carbon                -129                       -124                               21.7
OC(CC(F)F)C(O)C(F)F = O=C(C(F)F)C(O)CC(F)F + hydrogen, [H][H]                                                    loss of hydrogen from the alcohol                 95                         58                                 -10.2
OC(CC(F)F)C(O)C(F)F = O=C(CC(F)F)C(O)C(F)F + hydrogen, [H][H]                                                    loss of hydrogen from the alcohol                 73                         36                                 -6.3
OC(CC(F)F)C(O)C(F)F + chlorine, ClCl = OC(CC(F)F)C(O)(Cl)C(F)F + hydrogen chloride, Cl                           chlorination of a saturated carbon                -126                       -122                               21.4
OC(CC(F)F)C(O)C(F)F = OC(C=CC(F)F)C(F)F + water, O                                                               loss of water                                     58                         9                                  -1.5
OC(CC(F)F)C(O)c1ccc(Cl)cc1 + methane, C = Cc1ccc(Cl)cc1 + OCC(O)CC(F)F                                           exchange of groups with methane                   26                         10                                 -1.8
OC(CC(F)F)C(O)c1ccc(Cl)cc1 + chlorine, ClCl = OC(CC(F)F)C(O)c1ccc(Cl)cc1Cl + hydrogen chloride, Cl               chlorination of the aromatic ring                 -117                       -111                               19.5
OC(CC(F)F)C(O)c1ccc(Cl)cc1 = OC(=Cc1ccc(Cl)cc1)CC(F)F + water, O                                                 loss of water                                     24                         -25                                4.3
OC(CC(F)F)C(O)c1ccc(Cl)cc1 + methane, C = CC(F)F + CC(O)C(O)c1ccc(Cl)cc1                                         exchange of groups with methane                   8                          -3                                 0.5
OC(CC(F)F)C(O)c1ccc(Cl)cc1 + chlorine, ClCl = OC(CC(F)(F)Cl)C(O)c1ccc(Cl)cc1 + hydrogen chloride, Cl             chlorination of a saturated carbon                -115                       -110                               19.3
OC(CC(F)F)C(O)c1ccc(Cl)cc1 = O=C(CC(F)F)C(O)c1ccc(Cl)cc1 + hydrogen, [H][H]                                      loss of hydrogen from the alcohol                 73                         35                                 -6.2
OC(CC(F)F)C(O)c1ccc(Cl)cc1 + chlorine, ClCl = OC(CC(F)F)C(O)c1ccc(Cl)c(Cl)c1 + hydrogen chloride, Cl             chlorination of the aromatic ring                 -113                       -109                               19.1
OC(CC(F)F)C(O)c1ccc(Cl)cc1 = O=C(c1ccc(Cl)cc1)C(O)CC(F)F + hydrogen, [H][H]                                      loss of hydrogen from the alcohol                 59                         23                                 -4.1
OC(CC1CO1)C(O)C1CC1 = O=C(C(O)CC1CO1)C1CC1 + hydrogen, [H][H]                                                    loss of hydrogen from the alcohol                 50                         13                                 -2.2
OC(CC1CO1)C(O)C1CC1 + methane, C = methylcyclopropane, CC1CC1 + OCC(O)CC1CO1                                     exchange of groups with methane                   28                         20                                 -3.4
OC(CC1CO1)C(O)C1CC1 + hydrogen, [H][H] = CC(C)C(O)C(O)CC1CO1                                                     opening of the three-membered ring with hydrogen  -144                       -110                               19.2
OC(CC1CO1)C(O)C1CC1 + chlorine, ClCl = OC(C1CC1)C(O)(Cl)CC1CO1 + hydrogen chloride, Cl                           chlorination of a saturated carbon                -149                       -143                               25.0
OC(CC1CO1)C(O)C1CC1 + chlorine, ClCl = OC(CC1(Cl)CO1)C(O)C1CC1 + hydrogen chloride, Cl                           chlorination of a saturated carbon                -132                       -130                               22.7
OC(CC1CO1)C(O)C1CC1 = O=C(CC1CO1)C(O)C1CC1 + hydrogen, [H][H]                                                    loss of hydrogen from the alcohol                 68                         30                                 -5.3
OC(CC1CO1)C(O)C1CC1 + hydrogen, [H][H] = CCCC(O)C(O)CC1CO1                                                       opening of the three-membered ring with hydrogen  -151                       -119                               20.8
OC(CC1CO1)C(O)C1CC1 = OC(C=C1CC1)CC1CO1 + water, O                                                               loss of water                                     96                         44                                 -7.8
OC(CC1CO1)C(O)c1cccs1 = O=C(CC1CO1)C(O)c1cccs1 + hydrogen, [H][H]                                                loss of hydrogen from the alcohol                 78                         39                                 -6.9
OC(CC1CO1)C(O)c1cccs1 + chlorine, ClCl = OC(CC1OC1Cl)C(O)c1cccs1 + hydrogen chloride, Cl                         chlorination of a saturated carbon                -125                       -123                               21.5
OC(CC1CO1)C(O)c1cccs1 + water, O = OCC(O)CC(O)C(O)c1cccs1                                                        opening of the epoxide with water                 -87                        -40                                7.1
OC(CC1CO1)C(O)c1cccs1 + chlorine, ClCl = OC(CC1CO1)C(O)c1sccc1Cl + hydrogen chloride, Cl                         chlorination of the aromatic ring                 -109                       -107                               18.8
OC(CC1CO1)C(O)c1cccs1 = OC(=CCC1CO1)c1cccs1 + water, O                                                           loss of water                                     18                         -28                                5.0
OC(CC1CO1)C(O)c1cccs1 = OC(C=CC1CO1)c1cccs1 + water, O                                                           loss of water                                     63                         13                                 -2.2
OC(CC1CO1)C(O)c1cccs1 + chlorine, ClCl = OC(CC1CO1)C(O)c1ccc(Cl)s1 + hydrogen chloride, Cl                       chlorination of the aromatic ring                 -103                       -100                               17.5
OC(CC1CO1)C(O)c1cccs1 = O=C(c1cccs1)C(O)CC1CO1 + hydrogen, [H][H]                                                loss of hydrogen from the alcohol                 55                         18                                 -3.2
OC(CCF)C(O)C1CCC1 + chlorine, ClCl = OC(C(Cl)CF)C(O)C1CCC1 + hydrogen chloride, Cl                               chlorination of a saturated carbon                -120                       -114                               20.0
OC(CCF)C(O)C1CCC1 + hydrogen, [H][H] = CCC(C)C(O)C(O)CCF                                                         opening of the four-membered ring with hydrogen   -141                       -108                               19.0
OC(CCF)C(O)C1CCC1 + methane, C = CC(O)CCF + hydroxymethylcyclobutane, OCC1CCC1                                   exchange of groups with methane                   33                         22                                 -3.8
OC(CCF)C(O)C1CCC1 = O=C(CCF)C(O)C1CCC1 + hydrogen, [H][H]                                                        loss of hydrogen from the alcohol                 62                         25                                 -4.4
OC(CCF)C(O)C1CCC1 + chlorine, ClCl = OC(CCF)C(O)C1CCC1Cl + hydrogen chloride, Cl                                 chlorination of a saturated carbon                -132                       -128                               22.4
OC(CCF)C(O)C1CCC1 + hydrogen, [H][H] = CCCCC(O)C(O)CCF                                                           opening of the four-membered ring with hydrogen   -138                       -110                               19.3
OC(CCF)C(O)C1CCC1 = OC(C=CCF)C1CCC1 + water, O                                                                   loss of water                                     57                         6                                  -1.0
OC(CCF)C(O)C1CCC1 = O=C(C(O)CCF)C1CCC1 + hydrogen, [H][H]                                                        loss of hydrogen from the alcohol                 59                         21                                 -3.7
OC(CCl)C(O)Cc1cccs1 = OC(C=CCl)Cc1cccs1 + water, O                                                               loss of water                                     59                         11                                 -2.0
OC(CCl)C(O)Cc1cccs1 + nitric acid, O[N+](=O)[O-] = O=[N+]([O-])c1ccc(CC(O)C(O)CCl)s1 + water, O                  nitration of the aromatic ring with nitric acid   -108                       -101                               17.8
OC(CCl)C(O)Cc1cccs1 + water, O = OCC(O)C(O)Cc1cccs1 + hydrogen chloride, Cl                                      exchange of chlorine for hydroxyl                 24                         27                                 -4.8
OC(CCl)C(O)Cc1cccs1 + nitric acid, O[N+](=O)[O-] = O=[N+]([O-])c1csc(CC(O)C(O)CCl)c1 + water, O                  nitration of the aromatic ring with nitric acid   -118                       -110                               19.2
OC(CCl)C(O)Cc1cccs1 + chlorine, ClCl = OC(CCl)C(O)Cc1sccc1Cl + hydrogen chloride, Cl                             chlorination of the aromatic ring                 -119                       -113                               19.8
OC(CCl)C(O)Cc1cccs1 = C=C(O)C(O)Cc1cccs1 + hydrogen chloride, Cl                                                 loss of hydrogen chloride                         48                         3                                  -0.6
OC(CCl)C(O)Cc1cccs1 + chlorine, ClCl = OC(CCl)C(O)Cc1ccc(Cl)s1 + hydrogen chloride, Cl                           chlorination of the aromatic ring                 -105                       -103                               18.0
OC(CCl)C(O)Cc1cccs1 + methane, C = CC(O)C(O)Cc1cccs1 + chloromethane, CCl                                        exchange of groups with methane                   20                         14                                 -2.5
OC(CF)C(O)OC(F)(F)F = OC(C=CF)OC(F)(F)F + water, O                                                               loss of water                                     53                         4                                  -0.7
OC(CF)C(O)OC(F)(F)F + methane, C = CC(O)OC(F)(F)F + OCCF                                                         exchange of groups with methane                   16                         4                                  -0.8
OC(CF)C(O)OC(F)(F)F = O=C(CF)C(O)OC(F)(F)F + hydrogen, [H][H]                                                    loss of hydrogen from the alcohol                 90                         52                                 -9.0
OC(CF)C(O)OC(F)(F)F + chlorine, ClCl = OC(OC(F)(F)F)C(O)(Cl)CF + hydrogen chloride, Cl                           chlorination of a saturated carbon                -126                       -122                               21.5
OC(CF)C(O)OC(F)(F)F + chlorine, ClCl = OC(CF)C(O)(Cl)OC(F)(F)F + hydrogen chloride, Cl                           chlorination of a saturated carbon                -112                       -108                               18.9
OC(CF)C(O)OC(F)(F)F = OC(=CCF)OC(F)(F)F + water, O                                                               loss of water                                     55                         5                                  -0.9
OC(CF)C(O)OC(F)(F)F + methane, C = CC(O)C(O)OC(F)(F)F + fluoromethane, CF                                        exchange of groups with methane                   13                         7                                  -1.1
OC(CF)C(O)OC(F)(F)F = O=C(OC(F)(F)F)C(O)CF + hydrogen, [H][H]                                                    loss of hydrogen from the alcohol                 50                         12                                 -2.1
OC(CS)C(O)OC(F)(F)F + chlorine, ClCl = OC(OC(F)(F)F)C(O)(Cl)CS + hydrogen chloride, Cl                           chlorination of a saturated carbon                -139                       -136                               23.8
OC(CS)C(O)OC(F)(F)F + methane, C = CC(O)CS + OCOC(F)(F)F                                                         exchange of groups with methane                   28                         15                                 -2.7
OC(CS)C(O)OC(F)(F)F + methane, C = CC(O)C(O)OC(F)(F)F + methanethiol, CS                                         exchange of groups with methane                   12                         0                                  -0.0
OC(CS)C(O)OC(F)(F)F = O=C(CS)C(O)OC(F)(F)F + hydrogen, [H][H]                                                    loss of hydrogen from the alcohol                 81                         41                                 -7.2
OC(CS)C(O)OC(F)(F)F = OC(=COC(F)(F)F)CS + water, O                                                               loss of water                                     63                         11                                 -1.9
OC(CS)C(O)OC(F)(F)F + chlorine, ClCl = OC(CS)C(O)(Cl)OC(F)(F)F + hydrogen chloride, Cl                           chlorination of a saturated carbon                -115                       -113                               19.7
OC(CS)C(O)OC(F)(F)F = O=C(OC(F)(F)F)C(O)CS + hydrogen, [H][H]                                                    loss of hydrogen from the alcohol                 51                         12                                 -2.1
OC(CS)C(O)OC(F)(F)F = OC(C=CS)OC(F)(F)F + water, O                                                               loss of water                                     54                         3                                  -0.5
OC(Cc1ccc(Cl)cc1)C(O)C1CC1 + hydrogen, [H][H] = CCCC(O)C(O)Cc1ccc(Cl)cc1                                         opening of the three-membered ring with hydrogen  -149                       -116                               20.4
OC(Cc1ccc(Cl)cc1)C(O)C1CC1 = O=C(Cc1ccc(Cl)cc1)C(O)C1CC1 + hydrogen, [H][H]                                      loss of hydrogen from the alcohol                 66                         31                                 -5.4
OC(Cc1ccc(Cl)cc1)C(O)C1CC1 + methane, C = CCc1ccc(Cl)cc1 + OCC(O)C1CC1                                           exchange of groups with methane                   32                         17                                 -3.0
OC(Cc1ccc(Cl)cc1)C(O)C1CC1 = OC(C=Cc1ccc(Cl)cc1)C1CC1 + water, O                                                 loss of water                                     48                         -2                                 0.3
OC(Cc1ccc(Cl)cc1)C(O)C1CC1 + methane, C = CC(O)Cc1ccc(Cl)cc1 + hydroxymethylcyclopropane, OCC1CC1                exchange of groups with methane                   32                         19                                 -3.3
OC(Cc1ccc(Cl)cc1)C(O)C1CC1 + chlorine, ClCl = OC(C1CC1)C(O)C(Cl)c1ccc(Cl)cc1 + hydrogen chloride, Cl             chlorination of a saturated carbon                -119                       -116                               20.3
OC(Cc1ccc(Cl)cc1)C(O)C1CC1 + chlorine, ClCl = OC(Cc1ccc(Cl)cc1)C(O)(Cl)C1CC1 + hydrogen chloride, Cl             chlorination of a saturated carbon                -137                       -129                               22.6
OC(Cc1ccc(Cl)cc1)C(O)C1CC1 = OC(C=C1CC1)Cc1ccc(Cl)cc1 + water, O                                                 loss of water                                     92                         42                                 -7.3
OC(Cc1ccncc1)C(O)c1ccc(F)cc1 = O=C(Cc1ccncc1)C(O)c1ccc(F)cc1 + hydrogen, [H][H]                                  loss of hydrogen from the alcohol                 64                         27                                 -4.7
OC(Cc1ccncc1)C(O)c1ccc(F)cc1 + chlorine, ClCl = OC(c1ccc(F)cc1)C(O)(Cl)Cc1ccncc1 + hydrogen chloride, Cl         chlorination of a saturated carbon                -139                       -135                               23.7
OC(Cc1ccncc1)C(O)c1ccc(F)cc1 = O=C(c1ccc(F)cc1)C(O)Cc1ccncc1 + hydrogen, [H][H]                                  loss of hydrogen from the alcohol                 57                         21                                 -3.7
OC(Cc1ccncc1)C(O)c1ccc(F)cc1 + nitric acid, O[N+](=O)[O-] = O=[N+]([O-])c1cnccc1CC(O)C(O)c1ccc(F)cc1 + water, O  nitration of the aromatic ring with nitric acid   -109                       -99                                17.4
OC(Cc1ccncc1)C(O)c1ccc(F)cc1 + chlorine, ClCl = OC(Cc1ccnc(Cl)c1)C(O)c1ccc(F)cc1 + hydrogen chloride, Cl         chlorination of the aromatic ring                 -132                       -128                               22.4
OC(Cc1ccncc1)C(O)c1ccc(F)cc1 = OC(C=Cc1ccncc1)c1ccc(F)cc1 + water, O                                             loss of water                                     49                         -1                                 0.2
OC(Cc1ccncc1)C(O)c1ccc(F)cc1 + methane, C = Cc1ccc(F)cc1 + OCC(O)Cc1ccncc1                                       exchange of groups with methane                   27                         9                                  -1.5
OC(Cc1ccncc1)C(O)c1ccc(F)cc1 + nitric acid, O[N+](=O)[O-] = O=[N+]([O-])c1cc(C(O)C(O)Cc2ccncc2)ccc1F + water, O  nitration of the aromatic ring with nitric acid   -96                        -88                                15.4
OCC(O)CBr = OCC=CBr + water, O                                                                                   loss of water                                     65                         16                                 -2.8
OCC(O)CBr + methane, C = bromomethane, CBr + CC(O)CO                                                             exchange of groups with methane                   19                         12                                 -2.2
OCC(O)CBr + ammonia, N = NCC(O)CO + hydrogen bromide, Br                                                         exchange of bromine for amino                     14                         19                                 -3.4
OCC(O)CBr + methane, C = ethanol, CCO + OCCBr                                                                    exchange of groups with methane                   32                         22                                 -3.8
OCC(O)CBr + chlorine, ClCl = OC(Cl)C(O)CBr + hydrogen chloride, Cl                                               chlorination of a saturated carbon                -134                       -132                               23.1
OCC(O)CBr = O=C(CO)CBr + hydrogen, [H][H]                                                                        loss of hydrogen from the alcohol                 78                         39                                 -6.8
OCC(O)CBr = C=C(O)CBr + water, O                                                                                 loss of water                                     29                         -18                                3.2
OCC(O)CBr = C=C(O)CO + hydrogen bromide, Br                                                                      loss of hydrogen bromide                          59                         14                                 -2.5
OCC(O)CC1CC1 + chlorine, ClCl = OCC(O)CC1CC1Cl + hydrogen chloride, Cl                                           chlorination of a saturated carbon                -114                       -113                               19.8
OCC(O)CC1CC1 = C=C(O)CC1CC1 + water, O                                                                           loss of water                                     22                         -26                                4.6
OCC(O)CC1CC1 + methane, C = CC(O)CO + methylcyclopropane, CC1CC1                                                 exchange of groups with methane                   14                         4                                  -0.6
OCC(O)CC1CC1 = OC=CCC1CC1 + water, O                                                                             loss of water                                     38                         -10                                1.7
OCC(O)CC1CC1 + chlorine, ClCl = OCC(O)CC1(Cl)CC1 + hydrogen chloride, Cl                                         chlorination of a saturated carbon                -127                       -125                               21.8
OCC(O)CC1CC1 = O=CC(O)CC1CC1 + hydrogen, [H][H]                                                                  loss of hydrogen from the alcohol                 75                         38                                 -6.6
OCC(O)CC1CC1 = O=C(CO)CC1CC1 + hydrogen, [H][H]                                                                  loss of hydrogen from the alcohol                 61                         22                                 -3.9
OCC(O)CC1CC1 + methane, C = ethanol, CCO + (2-hydroxyethyl)cyclopropane, OCCC1CC1                                exchange of groups with methane                   34                         23                                 -4.1